Computed conformers (isolated molecules, atoms numbered as in the SMILES, hydrogens last, ±0.1 kcal/mol)

B(Cc1ccco1)c1ccccc1:

{"conformer": "1", "shape": "C8-B1-C2-C3 -85°; B1-C2-C3-C4 -74°; C2-B1-C8-C9 -5°", "energy_above_the_lowest_kcal_per_mol": 0.00}
{"conformer": "2", "shape": "C8-B1-C2-C3 -84°; B1-C2-C3-C4 -69°; C2-B1-C8-C9 175°", "energy_above_the_lowest_kcal_per_mol": 0.03}
{"conformer": "3", "shape": "C8-B1-C2-C3 -98°; B1-C2-C3-C4 61°; C2-B1-C8-C9 -5°", "energy_above_the_lowest_kcal_per_mol": 0.05}
{"conformer": "4", "shape": "C8-B1-C2-C3 -178°; B1-C2-C3-C4 -116°; C2-B1-C8-C9 0°", "energy_above_the_lowest_kcal_per_mol": 0.30}
{"conformer": "5", "shape": "C8-B1-C2-C3 72°; B1-C2-C3-C4 -125°; C2-B1-C8-C9 179°", "energy_above_the_lowest_kcal_per_mol": 0.87}

C[C@]1(CCO)CCCNCC[C@@H]1Cl:

{"conformer": "1", "shape": "C1-C2-C3-C4 178°; C2-C3-C4-O5 -179°; C3-C4-O5-H21 175°", "energy_above_the_lowest_kcal_per_mol": 0.00}
{"conformer": "2", "shape": "C1-C2-C3-C4 -55°; C2-C3-C4-O5 -175°; C3-C4-O5-H21 57°", "energy_above_the_lowest_kcal_per_mol": 0.38}
{"conformer": "3", "shape": "C1-C2-C3-C4 46°; C2-C3-C4-O5 63°; C3-C4-O5-H21 177°", "energy_above_the_lowest_kcal_per_mol": 0.46}
{"conformer": "4", "shape": "C1-C2-C3-C4 -65°; C2-C3-C4-O5 175°; C3-C4-O5-H21 -56°", "energy_above_the_lowest_kcal_per_mol": 0.64}
{"conformer": "5", "shape": "C1-C2-C3-C4 64°; C2-C3-C4-O5 -168°; C3-C4-O5-H21 -174°", "energy_above_the_lowest_kcal_per_mol": 1.41}